# Conformers of c1cc2c(nn1)CCCCSC2, calculated (gas phase, atoms numbered as in the SMILES, hydrogens last, machine-learned potential, ±0.1 kcal/mol)

| conformer | shape | energy above the lowest (kcal/mol) |
| --- | --- | --- |
| 1 | differs in other angles | 0.00 |
| 2 | differs in other angles | 2.61 |
| 3 | differs in other angles | 4.08 |
| 4 | differs in other angles | 4.56 |
| 5 | differs in other angles | 5.12 |